# Bond lengths and angles (computed, isolated molecules, atoms numbered as in the SMILES, hydrogens last)

## O=C1NC(=O)[C@@H](C(F)F)[C@@H]1Cl

{"bond": "O1=C2", "length_angstrom": 1.198}
{"bond": "C2-N3", "length_angstrom": 1.386}
{"bond": "N3-C4", "length_angstrom": 1.378}
{"bond": "C4=O5", "length_angstrom": 1.202}
{"bond": "C4-C6", "length_angstrom": 1.524}
{"bond": "C6-C7", "length_angstrom": 1.512}
{"bond": "C7-F8", "length_angstrom": 1.353}
{"bond": "C7-F9", "length_angstrom": 1.361}
{"bond": "C6-C10", "length_angstrom": 1.528}
{"bond": "C10-Cl11", "length_angstrom": 1.773}
{"bond": "C10-C2", "length_angstrom": 1.530}

{"angle": "O1-C2-N3", "value_degrees": 125.8}
{"angle": "O1-C2-C10", "value_degrees": 127.3}
{"angle": "N3-C2-C10", "value_degrees": 107.0}
{"angle": "C2-N3-C4", "value_degrees": 115.1}
{"angle": "N3-C4-O5", "value_degrees": 126.2}
{"angle": "N3-C4-C6", "value_degrees": 107.4}
{"angle": "O5-C4-C6", "value_degrees": 126.4}
{"angle": "C4-C6-C7", "value_degrees": 109.1}
{"angle": "C4-C6-C10", "value_degrees": 105.3}
{"angle": "C7-C6-C10", "value_degrees": 113.2}
{"angle": "C6-C7-F8", "value_degrees": 109.7}
{"angle": "C6-C7-F9", "value_degrees": 109.3}
{"angle": "F8-C7-F9", "value_degrees": 107.1}
{"angle": "C6-C10-Cl11", "value_degrees": 112.7}

## O=[N+]([O-])C(F)(F)Cc1nnsn1

{"bond": "O1=N2", "length_angstrom": 1.211}
{"bond": "N2-O3", "length_angstrom": 1.217}
{"bond": "N2-C4", "length_angstrom": 1.537}
{"bond": "C4-F5", "length_angstrom": 1.324}
{"bond": "C4-F6", "length_angstrom": 1.334}
{"bond": "C4-C7", "length_angstrom": 1.510}
{"bond": "C7-C8", "length_angstrom": 1.492}
{"bond": "C8:N9", "length_angstrom": 1.367}
{"bond": "N9:N10", "length_angstrom": 1.296}
{"bond": "N10:S11", "length_angstrom": 1.651}
{"bond": "S11:N12", "length_angstrom": 1.613}
{"bond": "N12:C8", "length_angstrom": 1.319}

{"angle": "O1-N2-O3", "value_degrees": 127.8}
{"angle": "O1-N2-C4", "value_degrees": 118.0}
{"angle": "O3-N2-C4", "value_degrees": 114.2}
{"angle": "N2-C4-F5", "value_degrees": 107.6}
{"angle": "N2-C4-F6", "value_degrees": 105.6}
{"angle": "N2-C4-C7", "value_degrees": 111.1}
{"angle": "F5-C4-F6", "value_degrees": 108.9}
{"angle": "F5-C4-C7", "value_degrees": 112.4}
{"angle": "F6-C4-C7", "value_degrees": 111.0}
{"angle": "C4-C7-C8", "value_degrees": 111.9}
{"angle": "C7-C8-N9", "value_degrees": 120.3}
{"angle": "C7-C8-N12", "value_degrees": 122.4}
{"angle": "N9-C8-N12", "value_degrees": 117.3}
{"angle": "C8-N9-N10", "value_degrees": 111.2}

## C#CC[C@@H](C=C)CCC=C

{"bond": "C1#C2", "length_angstrom": 1.206}
{"bond": "C2-C3", "length_angstrom": 1.461}
{"bond": "C3-C4", "length_angstrom": 1.540}
{"bond": "C4-C5", "length_angstrom": 1.498}
{"bond": "C5=C6", "length_angstrom": 1.332}
{"bond": "C4-C7", "length_angstrom": 1.529}
{"bond": "C7-C8", "length_angstrom": 1.527}
{"bond": "C8-C9", "length_angstrom": 1.496}
{"bond": "C9=C10", "length_angstrom": 1.332}

{"angle": "C1-C2-C3", "value_degrees": 178.5}
{"angle": "C2-C3-C4", "value_degrees": 112.9}
{"angle": "C3-C4-C5", "value_degrees": 109.2}
{"angle": "C3-C4-C7", "value_degrees": 110.7}
{"angle": "C5-C4-C7", "value_degrees": 111.3}
{"angle": "C4-C5-C6", "value_degrees": 124.9}
{"angle": "C4-C7-C8", "value_degrees": 113.2}
{"angle": "C7-C8-C9", "value_degrees": 111.8}
{"angle": "C8-C9-C10", "value_degrees": 124.5}

## N#C[C@@H]1CCCc2ccc(S(N)(=O)=O)c(O)c21

{"bond": "N1#C2", "length_angstrom": 1.157}
{"bond": "C2-C3", "length_angstrom": 1.472}
{"bond": "C3-C4", "length_angstrom": 1.531}
{"bond": "C4-C5", "length_angstrom": 1.520}
{"bond": "C5-C6", "length_angstrom": 1.522}
{"bond": "C6-C7", "length_angstrom": 1.509}
{"bond": "C7:C8", "length_angstrom": 1.403}
{"bond": "C8:C9", "length_angstrom": 1.376}
{"bond": "C9:C10", "length_angstrom": 1.399}
{"bond": "C10-S11", "length_angstrom": 1.749}
{"bond": "S11-N12", "length_angstrom": 1.638}
{"bond": "S11=O13", "length_angstrom": 1.424}
{"bond": "S11=O14", "length_angstrom": 1.440}
{"bond": "C10:C15", "length_angstrom": 1.398}
{"bond": "C15-O16", "length_angstrom": 1.344}
{"bond": "C15:C17", "length_angstrom": 1.408}
{"bond": "C17-C3", "length_angstrom": 1.517}
{"bond": "C17:C7", "length_angstrom": 1.388}

{"angle": "N1-C2-C3", "value_degrees": 177.7}
{"angle": "C2-C3-C4", "value_degrees": 109.9}
{"angle": "C2-C3-C17", "value_degrees": 109.5}
{"angle": "C4-C3-C17", "value_degrees": 111.9}
{"angle": "C3-C4-C5", "value_degrees": 110.2}
{"angle": "C4-C5-C6", "value_degrees": 109.8}
{"angle": "C5-C6-C7", "value_degrees": 113.3}
{"angle": "C6-C7-C8", "value_degrees": 118.9}
{"angle": "C6-C7-C17", "value_degrees": 121.5}
{"angle": "C8-C7-C17", "value_degrees": 119.5}
{"angle": "C7-C8-C9", "value_degrees": 120.6}
{"angle": "C8-C9-C10", "value_degrees": 120.2}
{"angle": "C9-C10-S11", "value_degrees": 117.5}
{"angle": "C9-C10-C15", "value_degrees": 120.1}

## N#C[C@@H](CO)NC(=O)c1ccccc1

{"bond": "N1#C2", "length_angstrom": 1.156}
{"bond": "C2-C3", "length_angstrom": 1.472}
{"bond": "C3-C4", "length_angstrom": 1.531}
{"bond": "C4-O5", "length_angstrom": 1.412}
{"bond": "C3-N6", "length_angstrom": 1.443}
{"bond": "N6-C7", "length_angstrom": 1.370}
{"bond": "C7=O8", "length_angstrom": 1.218}
{"bond": "C7-C9", "length_angstrom": 1.492}
{"bond": "C9:C10", "length_angstrom": 1.395}
{"bond": "C10:C11", "length_angstrom": 1.390}
{"bond": "C11:C12", "length_angstrom": 1.390}
{"bond": "C12:C13", "length_angstrom": 1.392}
{"bond": "C13:C14", "length_angstrom": 1.388}
{"bond": "C14:C9", "length_angstrom": 1.394}

{"angle": "N1-C2-C3", "value_degrees": 175.2}
{"angle": "C2-C3-C4", "value_degrees": 108.9}
{"angle": "C2-C3-N6", "value_degrees": 110.0}
{"angle": "C4-C3-N6", "value_degrees": 111.7}
{"angle": "C3-C4-O5", "value_degrees": 111.1}
{"angle": "C3-N6-C7", "value_degrees": 119.1}
{"angle": "N6-C7-O8", "value_degrees": 121.9}
{"angle": "N6-C7-C9", "value_degrees": 115.7}
{"angle": "O8-C7-C9", "value_degrees": 122.4}
{"angle": "C7-C9-C10", "value_degrees": 122.8}
{"angle": "C7-C9-C14", "value_degrees": 117.4}
{"angle": "C10-C9-C14", "value_degrees": 119.8}
{"angle": "C9-C10-C11", "value_degrees": 120.0}
{"angle": "C10-C11-C12", "value_degrees": 120.0}

## C[C@@H](c1ccccn1)[C@@H]1CC[C@H]2CC[C@@H]2C1

{"bond": "C1-C2", "length_angstrom": 1.530}
{"bond": "C2-C3", "length_angstrom": 1.510}
{"bond": "C3:C4", "length_angstrom": 1.394}
{"bond": "C4:C5", "length_angstrom": 1.388}
{"bond": "C5:C6", "length_angstrom": 1.388}
{"bond": "C6:C7", "length_angstrom": 1.389}
{"bond": "C7:N8", "length_angstrom": 1.334}
{"bond": "C2-C9", "length_angstrom": 1.538}
{"bond": "C9-C10", "length_angstrom": 1.544}
{"bond": "C10-C11", "length_angstrom": 1.539}
{"bond": "C11-C12", "length_angstrom": 1.507}
{"bond": "C12-C13", "length_angstrom": 1.543}
{"bond": "C13-C14", "length_angstrom": 1.559}
{"bond": "C14-C15", "length_angstrom": 1.544}
{"bond": "C15-C16", "length_angstrom": 1.508}
{"bond": "N8:C3", "length_angstrom": 1.339}
{"bond": "C16-C9", "length_angstrom": 1.543}
{"bond": "C15-C12", "length_angstrom": 1.523}

{"angle": "C1-C2-C3", "value_degrees": 108.7}
{"angle": "C1-C2-C9", "value_degrees": 113.1}
{"angle": "C3-C2-C9", "value_degrees": 111.1}
{"angle": "C2-C3-C4", "value_degrees": 121.5}
{"angle": "C2-C3-N8", "value_degrees": 116.4}
{"angle": "C4-C3-N8", "value_degrees": 122.1}
{"angle": "C3-C4-C5", "value_degrees": 119.4}
{"angle": "C4-C5-C6", "value_degrees": 118.6}
{"angle": "C5-C6-C7", "value_degrees": 118.1}
{"angle": "C6-C7-N8", "value_degrees": 123.8}
{"angle": "C7-N8-C3", "value_degrees": 118.0}
{"angle": "C2-C9-C10", "value_degrees": 109.6}
{"angle": "C2-C9-C16", "value_degrees": 111.8}
{"angle": "C10-C9-C16", "value_degrees": 112.9}